## Proton affinities, computed (isolated molecules, 298.15 K, ±0.6 kcal/mol)

### CNC1(N)CCCC1

ion formed	atom	proton affinity (kcal/mol)
C[NH2+]C1(N)CCCC1	N	232.2
CNC1([NH3+])CCCC1	N	225.7

### CC(=O)Nc1ccc(N(C)C(=O)C2CCCC2O)cc1B(O)O

ion formed	atom	proton affinity (kcal/mol)
CC(=O)Nc1ccc(N(C)C(=[OH+])C2CCCC2O)cc1B(O)O	O	225.2
CC(=[OH+])Nc1ccc(N(C)C(=O)C2CCCC2O)cc1B(O)O	O	218.6

### CSc1ccc(Cc2ccccc2)[nH]1

ion formed	atom	proton affinity (kcal/mol)
C[SH+]c1ccc(Cc2ccccc2)[nH]1	S	204.5